## Enthalpies of isomers, calculated (isolated molecules, 298.15 K)

### C8H12O (±0.19 kcal/mol)

| isomer | relative enthalpy (kcal/mol) |
| --- | --- |
| C#CC/C(C)=C/CCO | 0.1 |
| C#CC/C(C)=C\CCO | 0.0 |

### C11H17ClO (±0.2 kcal/mol)

| isomer | relative enthalpy (kcal/mol) |
| --- | --- |
| Cl[C@@]12CCO[C@H]1[C@@H]1CCCC[C@H]1C2 | 15.4 |
| Cl[C@@]12CCO[C@@H]1[C@@H]1CCCC[C@@H]1C2 | 2.7 |
| Cl[C@@]12CCO[C@@H]1[C@H]1CCCC[C@H]1C2 | 2.5 |
| Cl[C@@]12CCO[C@@H]1[C@@H]1CCCC[C@H]1C2 | 0.0 |

### C8H8OS (±0.5 kcal/mol)

| isomer | relative enthalpy (kcal/mol) |
| --- | --- |
| C#CCC(=S)OCC#CC | 41.5 |
| C#Cc1cc(SC)oc1C | 0.0 |

### C10H17BN2O5 (±0.3 kcal/mol)

| isomer | relative enthalpy (kcal/mol) |
| --- | --- |
| NC(=O)[C@@H]1C[C@@H](B(O)O)[C@@H]2[C@@H]1CCN[C@@H]2C(=O)O | 1.7 |
| NC(=O)[C@@H]1C[C@@H](B(O)O)[C@@H]2[C@H]1CCN[C@@H]2C(=O)O | 0.4 |
| NC(=O)[C@@H]1C[C@@H](B(O)O)[C@H]2[C@H]1CCN[C@@H]2C(=O)O | 0.0 |

### C15H15NO (±0.3 kcal/mol)

| isomer | relative enthalpy (kcal/mol) |
| --- | --- |
| CC(=O)[C@@H]1CCC=C[C@@H]1c1ccc(C#N)cc1 | 1.9 |
| CC(=O)[C@@H]1CCC=C[C@H]1c1ccc(C#N)cc1 | 0.0 |

### C10H16O2 (±0.2 kcal/mol)

| isomer | relative enthalpy (kcal/mol) |
| --- | --- |
| CC(C)(C)CC(=O)/C=C\CC=O | 0.4 |
| CC(C)(C)CC(=O)/C=C/CC=O | 0.0 |

### C9H12O2 (±0.5 kcal/mol)

| isomer | relative enthalpy (kcal/mol) |
| --- | --- |
| CC(C)c1ccc(OO)cc1 | 15.8 |
| C#C[C@@H]1CC[C@@H](COC)C1=O | 9.6 |
| C=CC[C@@H](C#CC)OC(C)=O | 0.0 |

### C10H9ClN2O4 (±0.7 kcal/mol)

| isomer | relative enthalpy (kcal/mol) |
| --- | --- |
| O=C(Cc1ccc([N+](=O)[O-])cc1)O/N=C/CCl | 57.7 |
| O=C(CCCl)O/N=C/c1ccc([N+](=O)[O-])cc1 | 53.5 |
| C[C@@]1(Cl)[C@](C#CC#N)(OC(=O)O)[C@@]1(C)C(N)=O | 0.0 |